Electron affinities of radicals (computed, gas phase, 298.15 K, machine-learned potential, ±0.4 kcal/mol):

radical: anion, electron affinity (kcal/mol)
[O]Nc1nn[nH]n1: [O-]Nc1nn[nH]n1, 29.5
O[N]c1nn[nH]n1: O[N-]c1nn[nH]n1, 41.8
ONC1=N[N]N=N1: ONc1nn[n-]n1, 82.6
O[N]c1nncnc1O: O[N-]c1nncnc1O, 61.6
[O]c1ncnnc1NO: [O-]c1ncnnc1NO, 80.9
[O]Nc1nncs1: [O-]Nc1nncs1, 41.5
O[N]c1nncs1: O[N-]c1nncs1, 52.8
[O]Nc1nnn[nH]1: [O-]Nc1nnn[nH]1, 45.6
O[N]c1nnn[nH]1: O[N-]c1nnn[nH]1, 53.3
ONC1=NN=N[N]1: ONc1nnn[n-]1, 82.6